**Computed enthalpies of homolysis (isolated molecules, 298.15 K, ±0.5 kcal/mol)**

**CC(=O)C1CC(C(C)=O)C(=O)O1**

{"bond": "C-C", "radicals_formed": "[CH3] + CC(=O)C1CC([C]=O)OC1=O", "enthalpy_of_homolysis_kcal_per_mol": 86.8}
{"bond": "C-C", "radicals_formed": "C[C]=O + CC(=O)C1C[CH]OC1=O", "enthalpy_of_homolysis_kcal_per_mol": 80.8}
{"bond": "C-C", "radicals_formed": "CC(=O)C1C[CH]C(=O)O1 + C[C]=O", "enthalpy_of_homolysis_kcal_per_mol": 77.9}
{"bond": "C-C", "radicals_formed": "CC(=O)C1CC([C]=O)C(=O)O1 + [CH3]", "enthalpy_of_homolysis_kcal_per_mol": 88.0}
{"bond": "C-H", "radicals_formed": "[CH2]C(=O)C1CC(C(C)=O)C(=O)O1 + [H]", "enthalpy_of_homolysis_kcal_per_mol": 95.7}
{"bond": "C-H", "radicals_formed": "CC(=O)[C]1CC(C(C)=O)C(=O)O1 + [H]", "enthalpy_of_homolysis_kcal_per_mol": 85.9}
{"bond": "C-H", "radicals_formed": "CC(=O)C1[CH]C(C(C)=O)C(=O)O1 + [H]", "enthalpy_of_homolysis_kcal_per_mol": 98.6}
{"bond": "C-H", "radicals_formed": "CC(=O)[C]1CC(C(C)=O)OC1=O + [H]", "enthalpy_of_homolysis_kcal_per_mol": 89.8}
{"bond": "C-H", "radicals_formed": "[CH2]C(=O)C1CC(C(C)=O)OC1=O + [H]", "enthalpy_of_homolysis_kcal_per_mol": 96.5}

**CC(=O)C1CC(C(N)=O)OC1=O**

{"bond": "C-C", "radicals_formed": "[CH3] + NC(=O)C1CC([C]=O)C(=O)O1", "enthalpy_of_homolysis_kcal_per_mol": 88.5}
{"bond": "C-C", "radicals_formed": "C[C]=O + NC(=O)C1C[CH]C(=O)O1", "enthalpy_of_homolysis_kcal_per_mol": 77.4}
{"bond": "C-C", "radicals_formed": "CC(=O)C1C[CH]OC1=O + N[C]=O", "enthalpy_of_homolysis_kcal_per_mol": 86.5}
{"bond": "C-N", "radicals_formed": "CC(=O)C1CC([C]=O)OC1=O + [NH2]", "enthalpy_of_homolysis_kcal_per_mol": 102.9}
{"bond": "C-H", "radicals_formed": "[CH2]C(=O)C1CC(C(N)=O)OC1=O + [H]", "enthalpy_of_homolysis_kcal_per_mol": 96.4}
{"bond": "C-H", "radicals_formed": "CC(=O)[C]1CC(C(N)=O)OC1=O + [H]", "enthalpy_of_homolysis_kcal_per_mol": 89.5}
{"bond": "C-H", "radicals_formed": "CC(=O)C1[CH]C(C(N)=O)OC1=O + [H]", "enthalpy_of_homolysis_kcal_per_mol": 100.3}
{"bond": "C-H", "radicals_formed": "CC(=O)C1C[C](C(N)=O)OC1=O + [H]", "enthalpy_of_homolysis_kcal_per_mol": 91.0}
{"bond": "N-H", "radicals_formed": "CC(=O)C1CC(C([NH])=O)OC1=O + [H]", "enthalpy_of_homolysis_kcal_per_mol": 115.2}

**CC(=O)C1CC(C)C(=O)O1**

{"bond": "C-C", "radicals_formed": "[CH3] + CC1CC([C]=O)OC1=O", "enthalpy_of_homolysis_kcal_per_mol": 86.9}
{"bond": "C-C", "radicals_formed": "C[C]=O + CC1C[CH]OC1=O", "enthalpy_of_homolysis_kcal_per_mol": 80.7}
{"bond": "C-C", "radicals_formed": "CC(=O)C1C[CH]C(=O)O1 + [CH3]", "enthalpy_of_homolysis_kcal_per_mol": 85.3}
{"bond": "C-H", "radicals_formed": "[CH2]C(=O)C1CC(C)C(=O)O1 + [H]", "enthalpy_of_homolysis_kcal_per_mol": 95.7}
{"bond": "C-H", "radicals_formed": "CC(=O)[C]1CC(C)C(=O)O1 + [H]", "enthalpy_of_homolysis_kcal_per_mol": 85.3}
{"bond": "C-H", "radicals_formed": "CC(=O)C1[CH]C(C)C(=O)O1 + [H]", "enthalpy_of_homolysis_kcal_per_mol": 99.1}
{"bond": "C-H", "radicals_formed": "C[C]1CC(C(C)=O)OC1=O + [H]", "enthalpy_of_homolysis_kcal_per_mol": 90.6}
{"bond": "C-H", "radicals_formed": "[CH2]C1CC(C(C)=O)OC1=O + [H]", "enthalpy_of_homolysis_kcal_per_mol": 102.4}

**CC(=O)C1CC(C=O)C(=O)O1**

{"bond": "C-C", "radicals_formed": "[CH3] + O=[C]C1CC(C=O)C(=O)O1", "enthalpy_of_homolysis_kcal_per_mol": 86.8}
{"bond": "C-C", "radicals_formed": "C[C]=O + O=CC1C[CH]OC1=O", "enthalpy_of_homolysis_kcal_per_mol": 80.4}
{"bond": "C-C", "radicals_formed": "CC(=O)C1C[CH]C(=O)O1 + [CH]=O", "enthalpy_of_homolysis_kcal_per_mol": 76.5}
{"bond": "C-H", "radicals_formed": "[CH2]C(=O)C1CC(C=O)C(=O)O1 + [H]", "enthalpy_of_homolysis_kcal_per_mol": 95.9}
{"bond": "C-H", "radicals_formed": "CC(=O)[C]1CC(C=O)C(=O)O1 + [H]", "enthalpy_of_homolysis_kcal_per_mol": 85.7}
{"bond": "C-H", "radicals_formed": "CC(=O)C1[CH]C(C=O)C(=O)O1 + [H]", "enthalpy_of_homolysis_kcal_per_mol": 99.0}
{"bond": "C-H", "radicals_formed": "CC(=O)C1C[C](C=O)C(=O)O1 + [H]", "enthalpy_of_homolysis_kcal_per_mol": 88.3}
{"bond": "C-H", "radicals_formed": "CC(=O)C1CC([C]=O)C(=O)O1 + [H]", "enthalpy_of_homolysis_kcal_per_mol": 91.3}

**CC(=O)C1CC(C=O)OC1=O**

{"bond": "C-C", "radicals_formed": "[CH3] + O=[C]C1CC(C=O)OC1=O", "enthalpy_of_homolysis_kcal_per_mol": 88.8}
{"bond": "C-C", "radicals_formed": "C[C]=O + O=CC1C[CH]C(=O)O1", "enthalpy_of_homolysis_kcal_per_mol": 78.2}
{"bond": "C-C", "radicals_formed": "CC(=O)C1C[CH]OC1=O + [CH]=O", "enthalpy_of_homolysis_kcal_per_mol": 79.9}
{"bond": "C-H", "radicals_formed": "[CH2]C(=O)C1CC(C=O)OC1=O + [H]", "enthalpy_of_homolysis_kcal_per_mol": 96.8}
{"bond": "C-H", "radicals_formed": "CC(=O)[C]1CC(C=O)OC1=O + [H]", "enthalpy_of_homolysis_kcal_per_mol": 90.0}
{"bond": "C-H", "radicals_formed": "CC(=O)C1[CH]C(C=O)OC1=O + [H]", "enthalpy_of_homolysis_kcal_per_mol": 99.5}
{"bond": "C-H", "radicals_formed": "CC(=O)C1C[C](C=O)OC1=O + [H]", "enthalpy_of_homolysis_kcal_per_mol": 84.7}
{"bond": "C-H", "radicals_formed": "CC(=O)C1CC([C]=O)OC1=O + [H]", "enthalpy_of_homolysis_kcal_per_mol": 90.7}

**CC(=O)C1CC(Cl)C(=O)O1**

{"bond": "C-C", "radicals_formed": "[CH3] + O=[C]C1CC(Cl)C(=O)O1", "enthalpy_of_homolysis_kcal_per_mol": 87.6}
{"bond": "C-C", "radicals_formed": "C[C]=O + O=C1O[CH]CC1Cl", "enthalpy_of_homolysis_kcal_per_mol": 81.6}
{"bond": "C-Cl", "radicals_formed": "CC(=O)C1C[CH]C(=O)O1 + [Cl]", "enthalpy_of_homolysis_kcal_per_mol": 75.6}
{"bond": "C-H", "radicals_formed": "[CH2]C(=O)C1CC(Cl)C(=O)O1 + [H]", "enthalpy_of_homolysis_kcal_per_mol": 96.1}
{"bond": "C-H", "radicals_formed": "CC(=O)[C]1CC(Cl)C(=O)O1 + [H]", "enthalpy_of_homolysis_kcal_per_mol": 87.0}
{"bond": "C-H", "radicals_formed": "CC(=O)C1[CH]C(Cl)C(=O)O1 + [H]", "enthalpy_of_homolysis_kcal_per_mol": 98.2}
{"bond": "C-H", "radicals_formed": "CC(=O)C1C[C](Cl)C(=O)O1 + [H]", "enthalpy_of_homolysis_kcal_per_mol": 90.8}